# Torsional energies of O=[N+]([O-])C=S, computed (isolated molecules, the rest relaxed at each angle, atoms numbered as in the SMILES, hydrogens last, ±0.4 kJ/mol)

O1-N2-C4-S5 angle (degrees)  torsional energy (kJ/mol)
0                            0.0
60                           5.1
120                          5.1
180                          0.0
240                          5.1
300                          5.1